**Heats of reaction (computed, gas phase, 298.15 K, from a machine-learned potential, ±0.6 kcal/mol)**

reaction	ΔH (kcal/mol)	Gibbs energy of reaction (kcal/mol)
SC1CCC(Cl)CC1 + hydrogen chloride (Cl) → mercaptocyclohexane (SC1CCCCC1) + chlorine (ClCl)	31.9	31.4
SC1CCCCC1Cl + hydrogen chloride (Cl) → mercaptocyclohexane (SC1CCCCC1) + chlorine (ClCl)	31.6	30.9